Proton affinities, computed (gas phase, 298.15 K, ±2 kJ/mol)

N#Cc1cc(C#N)on1

ion formed: atom | proton affinity (kJ/mol)
- N#Cc1cc(C#N)o[nH+]1: N | 733.4
- N#Cc1cc(C#[NH+])no1: N | 722.1
- N#Cc1cc(C#[NH+])on1: N | 708.9

N#Cc1cc(CF)on1

- N#Cc1cc(CF)o[nH+]1: N | 786.0
- [NH+]#Cc1cc(CF)on1: N | 758.2

N#Cc1cc(CN)no1

- N#Cc1cc(C[NH3+])no1: N | 872.8
- N#Cc1cc(CN)[nH+]o1: N | 843.6
- [NH+]#Cc1cc(CN)no1: N | 766.2

N#Cc1cc(CN)on1

- N#Cc1cc(C[NH3+])on1: N | 848.9
- N#Cc1cc(CN)o[nH+]1: N | 819.8
- [NH+]#Cc1cc(CN)on1: N | 779.0

N#Cc1cc(O)on1

- N#Cc1cc(O)o[nH+]1: N | 799.8
- [NH+]#Cc1cc(O)on1: N | 762.5
- N#Cc1cc([OH2+])on1: O | 600.8

N#Cc1cc(S)on1

- N#Cc1cc(S)o[nH+]1: N | 801.6
- [NH+]#Cc1cc(S)on1: N | 762.9
- N#Cc1cc([SH2+])on1: S | 675.7